Calculated heats of reaction (gas phase, 298.15 K, ±0.6 kcal/mol)

reaction: type | reaction enthalpy (kcal/mol)
CB(C)CC1CO1 + water, O → CB(C)CC(O)CO: opening of the epoxide with water | -23.9
CB(C)CC1CO1 + chlorine, ClCl → CB(C)C(Cl)C1CO1 + hydrogen chloride, Cl: chlorination of a saturated carbon | -28.7
CB(C)CC1CO1 + chlorine, ClCl → CB(C)CC1(Cl)CO1 + hydrogen chloride, Cl: chlorination of a saturated carbon | -32.4
CN(CN)C(=O)CN + methane, C → CC(=O)N(C)CN + methylamine, CN: exchange of groups with methane | 4.3
CN(CN)C(=O)CN + chlorine, ClCl → NCC(=O)N(CN)CCl + hydrogen chloride, Cl: chlorination of a saturated carbon | -31.9
CN(CN)C(=O)CN + methane, C → ethylamine, CCN + CN(C=O)CN: exchange of groups with methane | 6.7
CN(CN)C(=O)CN + water, O → CNCN + glycine, NCC(=O)O: hydrolysis of the C(=O)-N bond | 6.0
CN(CN)C(=O)CN + chlorine, ClCl → CN(CN)C(=O)C(N)Cl + hydrogen chloride, Cl: chlorination of a saturated carbon | -32.4